**Tautomeric equilibria (calculated, isolated molecules, 298.15 K, ±0.5 kcal/mol)**

tautomer A: tautomer B, ΔH (A to B) (kcal/mol), ΔG (A to B) (kcal/mol), B at equilibrium (%)
- CCN1CC(CN)C=C1O: CCN1CC(CN)CC1=O, -28.1, -28.3, >99
- CCN1CC(Cc2ccccc2)C=C1O: CCN1CC(Cc2ccccc2)CC1=O, -27.9, -28.0, >99
- CCN1CC(Cl)C=C1O: CCN1CC(Cl)CC1=O, -24.5, -24.7, >99
- CCN1CC(N(C)C)C=C1O: CCN1CC(N(C)C)CC1=O, -27.7, -28.1, >99
- CCN1CC(N=C(C)O)C=C1O: CCN1CC(NC(C)=O)CC1=O, -40.7, -41.5, >99
- CCN1CC(NC(C)=O)C=C1O: CCN1CC(NC(C)=O)CC1=O, -26.0, -26.3, >99
- C=C(O)NC1CC(=O)N(CC)C1: CCN1CC(NC(C)=O)CC1=O, -25.4, -26.1, >99
- C=C(O)NC1C=C(O)N(CC)C1: CCN1CC(NC(C)=O)CC1=O, -51.3, -52.5, >99
- CCN1CC(O)C=C1O: CCN1CC(O)CC1=O, -25.2, -25.5, >99
- CCN1CC(OC)C=C1O: CCN1CC(OC)CC1=O, -26.4, -27.0, >99
- CCN1CC(c2ccccc2)C=C1O: CCN1CC(c2ccccc2)CC1=O, -27.1, -27.4, >99